Computed bond dissociation enthalpy by substituent (gas phase, 298.15 K, from a machine-learned potential, ±0.03 eV)

substituent    molecule                             product                                      bond dissociation enthalpy (eV)
isopropyl      CC(C)C(NC(=O)c1ccccc1)C(=O)O         CC(C)C(NC(=O)c1cc[c]cc1)C(=O)O + [H]         4.880
dimethylamino  CN(C)C(NC(=O)c1ccccc1)C(=O)O         CN(C)C(NC(=O)c1cc[c]cc1)C(=O)O + [H]         4.897
acetoxy        CC(=O)OC(NC(=O)c1ccccc1)C(=O)O       CC(=O)OC(NC(=O)c1cc[c]cc1)C(=O)O + [H]       4.898
amino          NC(NC(=O)c1ccccc1)C(=O)O             NC(NC(=O)c1cc[c]cc1)C(=O)O + [H]             4.898
carbamoyl      NC(=O)C(NC(=O)c1ccccc1)C(=O)O        NC(=O)C(NC(=O)c1cc[c]cc1)C(=O)O + [H]        4.902
hydroxymethyl  O=C(NC(CO)C(=O)O)c1ccccc1            O=C(NC(CO)C(=O)O)c1cc[c]cc1 + [H]            4.903
acetyl         CC(=O)C(NC(=O)c1ccccc1)C(=O)O        CC(=O)C(NC(=O)c1cc[c]cc1)C(=O)O + [H]        4.903
cyano          N#CC(NC(=O)c1ccccc1)C(=O)O           N#CC(NC(=O)c1cc[c]cc1)C(=O)O + [H]           4.904
nitro          O=C(NC(C(=O)O)[N+](=O)[O-])c1ccccc1  O=C(NC(C(=O)O)[N+](=O)[O-])c1cc[c]cc1 + [H]  4.905
methylthio     CSC(NC(=O)c1ccccc1)C(=O)O            CSC(NC(=O)c1cc[c]cc1)C(=O)O + [H]            4.910
formyl         O=CC(NC(=O)c1ccccc1)C(=O)O           O=CC(NC(=O)c1cc[c]cc1)C(=O)O + [H]           4.916
hydroxy        O=C(NC(O)C(=O)O)c1ccccc1             O=C(NC(O)C(=O)O)c1cc[c]cc1 + [H]             4.920

substituent     molecule                      product                               bond dissociation enthalpy (eV)
chloro          CC(=O)NC(O)C(=O)OCCl          CC(=O)NC([O])C(=O)OCCl + [H]          4.709
dimethylamino   CC(=O)NC(O)C(=O)OCN(C)C       CC(=O)NC([O])C(=O)OCN(C)C + [H]       4.730
isopropyl       CC(=O)NC(O)C(=O)OCC(C)C       CC(=O)NC([O])C(=O)OCC(C)C + [H]       4.738
hydroxy         CC(=O)NC(O)C(=O)OCO           CC(=O)NC([O])C(=O)OCO + [H]           4.745
formyl          CC(=O)NC(O)C(=O)OCC=O         CC(=O)NC([O])C(=O)OCC=O + [H]         4.745
methyl          CCOC(=O)C(O)NC(C)=O           CCOC(=O)C([O])NC(C)=O + [H]           4.749
ethynyl         C#CCOC(=O)C(O)NC(C)=O         C#CCOC(=O)C([O])NC(C)=O + [H]         4.751
H               COC(=O)C(O)NC(C)=O            COC(=O)C([O])NC(C)=O + [H]            4.751
fluoro          CC(=O)NC(O)C(=O)OCF           CC(=O)NC([O])C(=O)OCF + [H]           4.757
acetamido       CC(=O)NCOC(=O)C(O)NC(C)=O     CC(=O)NCOC(=O)C([O])NC(C)=O + [H]     4.763
carbamoyl       CC(=O)NC(O)C(=O)OCC(N)=O      CC(=O)NC([O])C(=O)OCC(N)=O + [H]      4.777
methylsulfonyl  CC(=O)NC(O)C(=O)OCS(C)(=O)=O  CC(=O)NC([O])C(=O)OCS(C)(=O)=O + [H]  4.880

substituent    molecule                   product                            bond dissociation enthalpy (eV)
acetamido      CC(=O)Nc1cccc(OCO)c1       CC(=O)Nc1[c]c(OCO)ccc1 + [H]       4.717
dimethylamino  CN(C)c1cccc(OCO)c1         CN(C)c1[c]c(OCO)ccc1 + [H]         4.850
acetyl         CC(=O)c1cccc(OCO)c1        CC(=O)c1[c]c(OCO)ccc1 + [H]        4.872
methylthio     CSc1cccc(OCO)c1            CSc1[c]c(OCO)ccc1 + [H]            4.880
hydroxymethyl  OCOc1cccc(CO)c1            OCOc1[c]c(CO)ccc1 + [H]            4.888
methoxy        COc1cccc(OCO)c1            COc1[c]c(OCO)ccc1 + [H]            4.913
benzyl         OCOc1cccc(Cc2ccccc2)c1     OCOc1[c]c(Cc2ccccc2)ccc1 + [H]     4.916
mercapto       OCOc1cccc(S)c1             OCOc1[c]c(S)ccc1 + [H]             4.918
bromo          OCOc1cccc(Br)c1            OCOc1[c]c(Br)ccc1 + [H]            4.947
chloro         OCOc1cccc(Cl)c1            OCOc1[c]c(Cl)ccc1 + [H]            4.972
cyano          N#Cc1cccc(OCO)c1           N#Cc1[c]c(OCO)ccc1 + [H]           4.987
nitro          O=[N+]([O-])c1cccc(OCO)c1  O=[N+]([O-])c1[c]c(OCO)ccc1 + [H]  5.002